## Deprotonation enthalpies of CN(C)CCN, computed (isolated molecules, 298.15 K, ±1.8 kJ/mol)

ion formed	atom	deprotonation enthalpy (kJ/mol)
CN(C)CC[NH-]	N	1660